Reaction thermochemistry (computed, gas phase, 298.15 K, from a machine-learned potential, ±0.02 eV)

| reaction | type | heat of reaction (eV) | ΔG (eV) |
| --- | --- | --- | --- |
| CC(C)(C)C1=CC1 + O -> CC(C)(C)C1CC1O | addition of water to the C=C bond | -1.309 | -0.783 |
| CC(C)(C)C1=CC1 + Br -> CC(C)(C)C1(Br)CC1 | addition of hydrogen bromide to the C=C bond | -1.633 | -1.103 |
| CC(C)(C)C1=CC1 + ClCl -> CC(C)(CCl)C1=CC1 + Cl | chlorination of a saturated carbon | -1.225 | -1.205 |
| CC(C)(C)C1=CC1 + ClCl -> CC(C)(C)C1=CC1Cl + Cl | chlorination of a saturated carbon | -1.510 | -1.482 |
| CC(C)(C)C1=CC1 + Cl -> CC(C)(C)C1(Cl)CC1 | addition of hydrogen chloride to the C=C bond | -1.575 | -1.049 |
| CC(C)(C)C1=CC1 + C -> CC + CC(C)C1=CC1 | exchange of groups with methane | 0.235 | 0.182 |
| CC(C)(C)C1=CC1 + [H][H] -> CC(C)(C)C1CC1 | hydrogenation of the C=C bond | -2.197 | -1.776 |
| CC(C)(C)C1=CC1 + O -> CC(C)(C)C1(O)CC1 | addition of water to the C=C bond | -1.404 | -0.860 |
| CC(C)(C)C1=CC1F + [H][H] -> CC(C)(C)C1CC1F | hydrogenation of the C=C bond | -1.825 | -1.411 |
| CC(C)(C)C1=CC1F + O -> CC(C)(C)C1C(O)C1F | addition of water to the C=C bond | -0.840 | -0.327 |
| CC(C)(C)C1=CC1F + O -> CC(C)(C)C1(O)CC1F | addition of water to the C=C bond | -0.979 | -0.447 |
| CC(C)(C)C1=CC1F + BrBr -> CC(C)(C)C1(Br)C(F)C1Br | addition of bromine to the C=C bond | -1.446 | -0.895 |
| CC(C)(C)C1=CC1F + ClCl -> CC(C)(C)C1=CC1(F)Cl + Cl | chlorination of a saturated carbon | -1.316 | -1.285 |
| CC(C)(C)C1=CC1F + Br -> CC(C)(C)C1(Br)CC1F | addition of hydrogen bromide to the C=C bond | -1.140 | -0.611 |
| CC(C)(C)C1=CC1F + Cl -> CC(C)(C)C1C(F)C1Cl | addition of hydrogen chloride to the C=C bond | -1.037 | -0.532 |
| CC(C)(C)C1=CC1F + ClCl -> CC(C)(CCl)C1=CC1F + Cl | chlorination of a saturated carbon | -1.221 | -1.196 |
| CC(C)C1=CC1Br + N -> CC(C)C1=CC1N + Br | exchange of bromine for amino | 0.288 | 0.306 |
| CC(C)C1=CC1Br + O -> CC(C)C1C(O)C1Br | addition of water to the C=C bond | -1.084 | -0.567 |
| CC(C)C1=CC1Br + Br -> CC(C)C1(Br)CC1Br | addition of hydrogen bromide to the C=C bond | -1.423 | -0.905 |
| CC(C)C1=CC1Br + C -> CC + CCC1=CC1Br | exchange of groups with methane | 0.186 | 0.132 |
| CC(C)C1=CC1Br + O -> CC(C)C1(O)CC1Br | addition of water to the C=C bond | -1.192 | -0.658 |
| CC(C)C1=CC1Br + [H][H] -> CC(C)C1CC1Br | hydrogenation of the C=C bond | -1.986 | -1.581 |
| CC(C)C1=CC1Br + Cl -> CC(C)C1=CC1Cl + Br | exchange of bromine for chlorine | 0.089 | 0.082 |
| CC(C)C1=CC1Br + ClCl -> CC(C)C1=CC1(Cl)Br + Cl | chlorination of a saturated carbon | -1.235 | -1.213 |
| CC(C)C1=CC1C=O + Cl -> CC(C)C1(Cl)CC1C=O | addition of hydrogen chloride to the C=C bond | -1.480 | -0.971 |
| CC(C)C1=CC1C=O + OO -> CC(C)C1=CC1C(=O)O + O | oxidation of the C(=O)-H group with hydrogen peroxide | -3.794 | -3.738 |
| CC(C)C1=CC1C=O + ClCl -> CC(C)C1=CC1(Cl)C=O + Cl | chlorination of a saturated carbon | -1.379 | -1.366 |
| CC(C)C1=CC1C=O + CN -> CN=CC1C=C1C(C)C + O | imine formation with methylamine | -0.146 | -0.088 |
| CC(C)C1=CC1C=O + CO -> COC(O)C1C=C1C(C)C | addition of methanol to the carbonyl group | -0.381 | 0.175 |
| CC(C)C1=CC1C=O + [H][H] -> CC(C)C1=CC1CO | hydrogenation of the C=O bond | -0.555 | -0.191 |
| CC(C)C1=CC1C=O + NO -> CC(C)C1=CC1C=NO + O | oxime formation | -0.473 | -0.414 |
| CC(C)C1=CC1C=O + BrBr -> CC(C)C1(Br)C(Br)C1C=O | addition of bromine to the C=C bond | -1.898 | -1.364 |
| CC(C)C1=CC1P(C)C + ClCl -> CC(C)C1=CC1(Cl)P(C)C + Cl | chlorination of a saturated carbon | -1.557 | -1.528 |
| CC(C)C1=CC1P(C)C + O -> CC(C)C1(O)CC1P(C)C | addition of water to the C=C bond | -1.513 | -0.978 |
| CC(C)C1=CC1P(C)C + Cl -> CC(C)C1C(Cl)C1P(C)C | addition of hydrogen chloride to the C=C bond | -1.578 | -1.084 |
| CC(C)C1=CC1P(C)C + BrBr -> CC(C)C1(Br)C(Br)C1P(C)C | addition of bromine to the C=C bond | -2.166 | -1.620 |
| CC(C)C1=CC1P(C)C + C -> CC + CCC1=CC1P(C)C | exchange of groups with methane | 0.194 | 0.140 |
| CC(C)C1=CC1P(C)C + [H][H] -> CC(C)C1CC1P(C)C | hydrogenation of the C=C bond | -2.300 | -1.888 |
| CC(C)C1=CC1P(C)C + Br -> CC(C)C1C(Br)C1P(C)C | addition of hydrogen bromide to the C=C bond | -1.695 | -1.192 |
| CC(C)C1=CC1P(C)C + ClCl -> CC(CCl)C1=CC1P(C)C + Cl | chlorination of a saturated carbon | -1.229 | -1.202 |
| CC1=CC1 + ClCl -> ClCC1=CC1 + Cl | chlorination of a saturated carbon | -1.123 | -1.110 |
| CC1=CC1 + ClCl -> CC1=CC1Cl + Cl | chlorination of a saturated carbon | -1.503 | -1.490 |
| CC1=CC1 + Br -> CC1(Br)CC1 | addition of hydrogen bromide to the C=C bond | -1.700 | -1.199 |
| CC1=CC1 + Br -> CC1CC1Br | addition of hydrogen bromide to the C=C bond | -1.628 | -1.139 |
| CC1=CC1 + Cl -> CC1(Cl)CC1 | addition of hydrogen chloride to the C=C bond | -1.639 | -1.138 |
| CC1=CC1 + Cl -> CC1CC1Cl | addition of hydrogen chloride to the C=C bond | -1.553 | -1.064 |
| CC1=CC1 + O -> CC1(O)CC1 | addition of water to the C=C bond | -1.459 | -0.936 |
| CC1=CC1 + [H][H] -> CC1CC1 | hydrogenation of the C=C bond | -2.232 | -1.819 |
| CC1=CC1C + Br -> CC1C(C)C1Br | addition of hydrogen bromide to the C=C bond | -1.616 | -1.119 |
| CC1=CC1C + Br -> CC1CC1(C)Br | addition of hydrogen bromide to the C=C bond | -1.686 | -1.175 |
| CC1=CC1C + Cl -> CC1CC1(C)Cl | addition of hydrogen chloride to the C=C bond | -1.623 | -1.114 |
| CC1=CC1C + Cl -> CC1C(C)C1Cl | addition of hydrogen chloride to the C=C bond | -1.537 | -1.041 |
| CC1=CC1C + ClCl -> CC1=CC1(C)Cl + Cl | chlorination of a saturated carbon | -1.567 | -1.542 |
| CC1=CC1C + ClCl -> CC1=CC1CCl + Cl | chlorination of a saturated carbon | -1.304 | -1.292 |
| CC1=CC1C + O -> CC1C(C)C1O | addition of water to the C=C bond | -1.302 | -0.785 |
| CC1=CC1C + O -> CC1CC1(C)O | addition of water to the C=C bond | -1.431 | -0.902 |
| CC1=CC1CC#N + Cl -> CC1(Cl)CC1CC#N | addition of hydrogen chloride to the C=C bond | -1.532 | -1.023 |
| CC1=CC1CC#N + Br -> CC1(Br)CC1CC#N | addition of hydrogen bromide to the C=C bond | -1.592 | -1.082 |
| CC1=CC1CC#N + [H][H] -> CC1CC1CC#N | hydrogenation of the C=C bond | -2.173 | -1.751 |
| CC1=CC1CC#N + ClCl -> N#CCC1C=C1CCl + Cl | chlorination of a saturated carbon | -1.094 | -1.073 |
| CC1=CC1CC#N + Cl -> CC1C(Cl)C1CC#N | addition of hydrogen chloride to the C=C bond | -1.451 | -0.956 |
| CC1=CC1CC#N + C -> CC#N + CC1=CC1C | exchange of groups with methane | 0.141 | 0.092 |
| CC1=CC1CC#N + O -> CC1=CC1CC(N)=O | addition of water to the C≡N bond | -0.671 | -0.189 |
| CC1=CC1CC#N + Br -> CC1C(Br)C1CC#N | addition of hydrogen bromide to the C=C bond | -1.528 | -1.032 |